## Calculated heats of reaction (gas phase, 298.15 K, ±0.6 kcal/mol)

| reaction | type | ΔH (kcal/mol) |
| --- | --- | --- |
| C=CN1CCC(Cl)CC1 + O → CC(O)N1CCC(Cl)CC1 | addition of water to the C=C bond | -11.5 |
| C=CN1CCC(Cl)CC1 + Cl → CC(Cl)N1CCC(Cl)CC1 | addition of hydrogen chloride to the C=C bond | -17.5 |